# Computed isomers (isolated molecules, 298.15 K)

## C3H7NO4 (±0.4 kcal/mol)

| isomer | ΔH relative to the lowest isomer listed (kcal/mol) |
| --- | --- |
| NC(=O)CC(O)(O)O | 0.0 |
| NC(O)(O)CC(=O)O | 3.9 |
| NCC(O)(O)C(=O)O | 10.9 |
| NC(=O)C(O)(O)CO | 12.2 |
| N[C@](O)(CO)C(=O)O | 15.0 |
| CCC(O)(O)[N+](=O)[O-] | 80.6 |
| C[C@H](O)[C@H](O)[N+](=O)[O-] | 87.6 |
| O=[N+]([O-])[C@H](O)CCO | 90.2 |
| CO[C@](C)(O)[N+](=O)[O-] | 90.7 |
| O=[N+]([O-])C[C@H](O)CO | 93.5 |
| CO[C@H](O)C[N+](=O)[O-] | 97.5 |
| C[C@H](C[N+](=O)[O-])OO | 148.3 |

## C4H9FN2 (±0.17 kcal/mol)

| isomer | ΔH relative to the lowest isomer listed (kcal/mol) |
| --- | --- |
| CN(/C=C/F)CN | 0.0 |
| CN(/C=C\F)CN | 0.4 |

## C8H18N2O2S (±0.6 kcal/mol)

| isomer | ΔH relative to the lowest isomer listed (kcal/mol) |
| --- | --- |
| CN(C)[C@H]1CCCC[C@@H]1S(N)(=O)=O | 0.0 |
| CCCS[C@]1(N)OC[C@@H](N(C)C)O1 | 10.6 |
| NC[C@]1(CCO)CSCN1CCO | 16.4 |
| NNCO[C@H]1SCCCC[C@@H]1CO | 31.4 |